**Computed geometry (isolated molecules, Å, at the energy minimum)**

N#Cc1ccc([C@H]2C(=O)N[C@H]2F)cc1, C10H7FN2O:

21
N#Cc1ccc([C@H]2C(=O)N[C@H]2F)cc1 C10H7FN2O
H -0.73 -2.24 -0.63
C -1.30 -0.81 -2.17
F 1.73 -0.51 -1.96
H 0.31 -0.32 3.50
H 1.14 -2.38 -2.24
H -0.24 -0.96 -4.07
H 0.21 3.00 0.78
N -0.27 -0.99 -3.07
H -0.10 -1.87 1.61
C -0.17 -0.32 0.13
O -2.44 -0.46 -2.30
C 0.29 1.43 2.25
C 0.52 2.33 3.35
C 0.70 -1.40 -2.09
C 0.15 1.93 0.96
H -0.20 1.45 -1.10
N 0.71 3.06 4.23
C -0.02 -0.80 1.43
C -0.08 1.06 -0.09
C 0.20 0.06 2.49
C -0.41 -1.26 -1.00

Rotational constants (GHz): 1.706, 0.360, 0.346

N#Cc1ccc([C@H]2C(=O)N[C@@H]2N)cc1, C10H9N3O:

23
N#Cc1ccc([C@H]2C(=O)N[C@@H]2N)cc1 C10H9N3O
C 2.03 -0.94 1.18
H -3.33 -2.29 -0.54
H 3.05 2.07 -0.01
C -1.97 -0.79 -0.74
H -2.85 0.12 -2.64
H 2.43 -1.83 1.65
C 2.89 0.11 0.85
H 0.62 2.25 -0.50
H -1.87 0.63 0.92
C 1.02 1.36 -0.03
C -1.77 1.26 -1.17
H -3.66 -0.97 0.37
C 0.68 -0.84 0.90
H 0.01 -1.65 1.16
N 5.42 -0.08 1.34
N -2.47 0.22 -1.71
C 2.38 1.26 0.24
H -1.25 -1.46 -1.19
C 0.16 0.31 0.30
C 4.29 0.01 1.12
O -1.59 2.40 -1.53
C -1.31 0.39 0.01
N -2.92 -1.55 0.01

Rotational constants (GHz): 1.689, 0.362, 0.307

N#Cc1ccc([C@H]2C(=O)N[C@H]2OC(F)(F)F)cc1, C11H7F3N2O2:

25
N#Cc1ccc([C@H]2C(=O)N[C@H]2OC(F)(F)F)cc1 C11H7F3N2O2
C -0.12 1.96 -1.85
H -2.40 -0.22 0.39
C -2.21 0.79 -1.49
O 1.38 -1.29 0.27
C -0.50 0.75 0.21
C -1.39 1.58 -2.30
F 2.29 -3.17 1.05
F 3.58 -1.55 0.50
O -1.91 -0.72 2.84
H 1.30 1.84 -0.26
C -0.81 -0.70 2.36
C 0.02 0.31 1.54
C 0.31 1.55 -0.61
C -1.76 0.38 -0.24
C 2.42 -2.14 0.20
C -1.85 2.00 -3.59
H -3.19 0.51 -1.84
H 0.36 -2.49 2.81
H 0.51 2.57 -2.49
N -2.22 2.35 -4.63
F 2.49 -2.61 -1.03
N 0.23 -1.59 2.37
H 0.30 1.17 2.16
C 1.12 -0.78 1.58
H 2.06 -0.52 2.06

Rotational constants (GHz): 0.622, 0.259, 0.204

N#Cc1ccc([C@H]2C(=O)N[C@@H]2OC(F)(F)F)cc1, C11H7F3N2O2:

25
N#Cc1ccc([C@H]2C(=O)N[C@@H]2OC(F)(F)F)cc1 C11H7F3N2O2
C 4.47 1.20 1.19
F -4.82 -0.14 1.22
C -0.91 -0.74 -2.08
H 2.18 1.24 2.55
C 2.99 0.68 -0.70
C -0.76 0.26 -0.91
C 3.16 0.97 0.66
C 1.72 0.45 -1.21
C -1.69 -0.70 -0.15
H -2.22 -2.39 -1.52
H -1.26 -1.21 0.71
C 2.05 1.02 1.50
H -1.29 1.20 -1.13
H -0.08 0.83 1.64
C 0.61 0.50 -0.37
H 3.86 0.64 -1.34
F -3.13 -0.99 2.25
O -0.43 -0.87 -3.17
N 5.53 1.39 1.62
F -3.96 -1.99 0.54
H 1.59 0.23 -2.26
C 0.78 0.78 0.99
O -2.90 -0.06 0.24
C -3.69 -0.78 1.05
N -1.79 -1.50 -1.35

Rotational constants (GHz): 0.813, 0.200, 0.168

N#Cc1ccc([C@H]2NC(=O)[C@H]2Br)cc1, C10H7BrN2O:

21
N#Cc1ccc([C@H]2NC(=O)[C@H]2Br)cc1 C10H7BrN2O
C 0.34 0.71 0.83
Br 0.61 1.00 -2.72
H -2.79 1.56 0.26
H -1.68 0.13 -3.03
N -2.18 1.31 -0.50
H -2.15 -0.80 -0.86
H -0.03 1.73 0.81
C -1.48 0.06 -0.80
H 1.95 1.15 2.17
N 4.01 -1.53 3.03
C -2.00 1.89 -1.73
C 3.08 -1.25 2.39
C 1.29 -1.91 0.85
C -0.31 -0.27 0.07
O -2.35 2.93 -2.21
C 1.93 -0.92 1.60
C 0.17 -1.58 0.10
H -0.32 -2.34 -0.48
H 1.67 -2.92 0.86
C -1.21 0.66 -2.22
C 1.45 0.39 1.59

Rotational constants (GHz): 1.050, 0.296, 0.264

N#Cc1ccc([C@H]2NC(=O)[C@@H]2Br)cc1, C10H7BrN2O:

21
N#Cc1ccc([C@H]2NC(=O)[C@@H]2Br)cc1 C10H7BrN2O
C 0.77 0.86 2.26
C 1.49 2.18 1.91
H 2.44 2.04 -0.03
C 0.15 -1.57 -0.23
C 0.30 -0.19 -0.07
H -0.93 -3.14 -1.21
C -0.82 -2.08 -1.08
H -0.31 0.93 2.32
H 2.11 -0.40 1.06
C 1.32 0.33 0.91
H -0.40 1.75 -0.66
C -0.52 0.68 -0.78
C -1.64 -1.20 -1.79
N -3.43 -2.13 -3.41
C -2.63 -1.72 -2.69
O 1.70 3.22 2.47
H 0.79 -2.25 0.32
Br 1.41 -0.01 3.84
H -2.13 0.85 -2.20
C -1.49 0.18 -1.64
N 1.82 1.68 0.68

Rotational constants (GHz): 1.188, 0.228, 0.202